Bond strengths of CC(C)C1CC(Br)N1, calculated (isolated molecules, 298.15 K, machine-learned potential, ±0.02 eV)

| bond | radicals formed | bond dissociation enthalpy (eV) |
| --- | --- | --- |
| C-Br | CC(C)C1C[CH]N1 + [Br] | 3.092 |
| C-C | C[CH]C + BrC1C[CH]N1 | 3.811 |
| C-C | [CH3] + C[CH]C1CC(Br)N1 | 3.848 |
| C-H | CC(C)C1C[C](Br)N1 + [H] | 4.121 |
| C-H | CC(C)[C]1CC(Br)N1 + [H] | 4.163 |
| C-H | C[C](C)C1CC(Br)N1 + [H] | 4.205 |
| N-H | CC(C)C1CC(Br)[N]1 + [H] | 4.276 |
| C-H | CC(C)C1[CH]C(Br)N1 + [H] | 4.363 |
| C-H | [CH2]C(C)C1CC(Br)N1 + [H] | 4.422 |